## Bond dissociation enthalpies, calculated (isolated molecules, 298.15 K, some bonds left out, from a machine-learned potential, ±2 kJ/mol)

### N#CCC=CC1CC1O

bond: radicals formed; bond dissociation enthalpy (kJ/mol)
- C-C: [C]#N + [CH2]C=CC1CC1O; 442
- C-C: [CH2]C#N + [CH]=CC1CC1O; 399
- C-C: [CH]=CCC#N + OC1[CH]C1; 473
- C-O: N#CCC=CC1[CH]C1 + [OH] (hydroxyl radical); 436
- C-H: N#C[CH]C=CC1CC1O + [H] (hydrogen atom); 336
- C-H: N#CC[C]=CC1CC1O + [H] (hydrogen atom); 463
- C-H: N#CCC=[C]C1CC1O + [H] (hydrogen atom); 455
- C-H: N#CCC=C[C]1CC1O + [H] (hydrogen atom); 401
- C-H: N#CCC=CC1[CH]C1O + [H] (hydrogen atom); 457
- C-H: N#CCC=CC1C[C]1O + [H] (hydrogen atom); 430

### CS(=O)(=O)C=NO

- C-S: [CH3] (methyl radical) + O=[S](=O)C=NO; 309
- C-S: C[S](=O)=O + [CH]=NO; 295
- N-O: CS(=O)(=O)C=[N] + [OH] (hydroxyl radical); 252
- C-H: [CH2]S(=O)(=O)C=NO + [H] (hydrogen atom); 440
- C-H: CS(=O)(=O)[C]=NO + [H] (hydrogen atom); 443
- O-H: CS(=O)(=O)C=N[O] + [H] (hydrogen atom); 351

### C=CCNC=CC1CCC1

- C-C: [CH]=C (vinyl radical) + [CH2]NC=CC1CCC1; 388
- C-N: [CH2]C=C (allyl radical) + [NH]C=CC1CCC1; 230
- C-N: C=CC[NH] + [CH]=CC1CCC1; 417
- C-C: [CH]=CNCC=C + [CH]1CCC1; 430
- C-H: [CH]=CCNC=CC1CCC1 + [H] (hydrogen atom); 466
- C-H: C=[C]CNC=CC1CCC1 + [H] (hydrogen atom); 454
- C-H: C=C[CH]NC=CC1CCC1 + [H] (hydrogen atom); 323
- N-H: C=CC[N]C=CC1CCC1 + [H] (hydrogen atom); 351
- C-H: C=CCN[C]=CC1CCC1 + [H] (hydrogen atom); 449
- C-H: C=CCNC=[C]C1CCC1 + [H] (hydrogen atom); 459
- C-H: C=CCNC=C[C]1CCC1 + [H] (hydrogen atom); 352
- C-H: C=CCNC=CC1[CH]CC1 + [H] (hydrogen atom); 421
- C-H: C=CCNC=CC1C[CH]C1 + [H] (hydrogen atom); 422

### C=CCNC=CC(N)=O

- C-C: [CH]=C (vinyl radical) + [CH2]NC=CC(N)=O; 376
- C-N: [CH2]C=C (allyl radical) + [NH]C=CC(N)=O; 255
- C-N: C=CC[NH] + [CH]=CC(N)=O; 450
- C-C: [CH]=CNCC=C + N[C]=O; 451
- C-N: C=CCNC=C[C]=O + [NH2] (amino radical); 413
- C-H: [CH]=CCNC=CC(N)=O + [H] (hydrogen atom); 466
- C-H: C=[C]CNC=CC(N)=O + [H] (hydrogen atom); 458
- C-H: C=C[CH]NC=CC(N)=O + [H] (hydrogen atom); 341
- N-H: C=CC[N]C=CC(N)=O + [H] (hydrogen atom); 376
- C-H: C=CCN[C]=CC(N)=O + [H] (hydrogen atom); 451
- C-H: C=CCNC=[C]C(N)=O + [H] (hydrogen atom); 476
- N-H: C=CCNC=CC([NH])=O + [H] (hydrogen atom); 454